Distorted molecules, computed positions (Å) and forces (kcal/mol/Å, ±0.2). Atoms in the order of the SMILES, hydrogens last

# F[C@@H](Br)CCc1ccc(C(F)(F)F)cc1

Energy above the relaxed shape: 9.5 kcal/mol

F1: at (-1.250, -0.790, -3.808); force (-3.4, 13.6, 26.1)
C2: at (-1.345, -0.128, -2.563); force (-5.0, -16.3, -31.8)
Br3: at (-2.312, 1.526, -2.856); force (-0.7, -1.1, 0.5)
C4: at (-2.027, -1.039, -1.580); force (-24.5, 15.3, -7.8)
C5: at (-2.108, -0.442, -0.155); force (22.5, -7.0, -24.9)
C6: at (-0.702, -0.108, 0.366); force (-51.3, -51.4, -6.7)
C7: at (-0.307, 1.177, 0.464); force (18.3, 20.1, 6.7)
C8: at (0.937, 1.502, 0.950); force (27.2, -53.5, 7.7)
C9: at (1.812, 0.455, 1.307); force (-26.3, -30.4, -1.5)
C10: at (3.154, 0.706, 1.886); force (24.6, 46.4, -21.2)
F11: at (3.663, 1.918, 1.435); force (-7.7, -26.7, -3.1)
F12: at (3.138, 0.878, 3.195); force (-0.8, -16.4, 16.7)
F13: at (4.053, -0.241, 1.562); force (-10.9, 9.3, 9.1)
C14: at (1.387, -0.910, 1.232); force (3.4, 22.7, -2.9)
C15: at (0.106, -1.173, 0.742); force (28.3, 11.8, 8.9)
H16: at (-0.350, 0.170, -2.301); force (10.1, 2.2, 4.9)
H17: at (-1.470, -1.958, -1.583); force (7.6, -11.5, 1.6)
H18: at (-3.043, -1.260, -1.995); force (17.0, 3.6, 10.8)
H19: at (-2.616, -1.188, 0.431); force (-0.4, -3.6, 13.6)
H20: at (-2.724, 0.436, -0.203); force (-5.8, 10.9, 3.4)
H21: at (-0.965, 1.931, 0.152); force (-18.2, 23.4, -6.9)
H22: at (1.278, 2.475, 1.054); force (9.2, 39.0, 1.2)
H23: at (2.066, -1.709, 1.556); force (-8.9, 9.4, -5.5)
H24: at (-0.240, -2.178, 0.643); force (-4.2, -10.0, 0.8)

# O=CBCC1CCC1

Energy above the relaxed shape: 36.2 kcal/mol

O1: at (1.191, -3.261, -1.599); force (-18.6, 12.6, -89.8)
C2: at (1.313, -3.049, -0.444); force (47.0, -85.2, 63.0)
B3: at (0.414, -2.150, 0.364); force (42.9, 95.2, -10.8)
C4: at (0.905, -0.533, 0.447); force (-32.7, -79.2, 15.3)
C5: at (-0.278, 0.374, 0.443); force (13.5, 44.7, 101.4)
C6: at (-0.023, 1.959, 0.542); force (56.2, -24.5, 46.9)
C7: at (-1.217, 2.199, -0.226); force (-13.8, 60.5, -93.4)
C8: at (-1.041, 0.799, -0.735); force (-85.2, -49.6, -44.1)
H9: at (2.039, -3.851, 0.022); force (-11.5, 34.5, 11.0)
H10: at (-0.548, -2.517, 0.790); force (-40.6, -17.1, 22.1)
H11: at (1.559, -0.372, -0.351); force (24.3, 10.3, -32.8)
H12: at (1.551, -0.559, 1.345); force (-11.9, 12.1, 0.8)
H13: at (-0.920, 0.127, 1.363); force (10.3, 3.8, -35.2)
H14: at (0.902, 2.107, 0.006); force (5.8, 11.0, -5.9)
H15: at (0.009, 2.445, 1.488); force (10.4, 3.6, 22.2)
H16: at (-1.130, 2.986, -1.075); force (-2.3, -24.1, 31.5)
H17: at (-2.080, 2.518, 0.325); force (-12.6, -15.3, 9.2)
H18: at (-0.473, 0.730, -1.646); force (9.0, 6.0, -7.6)
H19: at (-1.984, 0.244, -0.916); force (9.8, 0.6, -3.9)